Reaction energies (computed, gas phase, 298.15 K, from a machine-learned potential, ±0.8 kcal/mol)

reaction: type | ΔH (kcal/mol)
- C=CCNS(=O)(=O)c1cccc(F)c1 + O → O=S(=O)(NCCCO)c1cccc(F)c1: addition of water to the C=C bond | -11.9
- C=CCNS(=O)(=O)c1cccc(F)c1 + O[N+](=O)[O-] → C=CCNS(=O)(=O)c1cc(F)ccc1[N+](=O)[O-] + O: nitration of the aromatic ring with nitric acid | -24.0
- C=CCNS(=O)(=O)c1cccc(F)c1 + C → C=C + CCNS(=O)(=O)c1cccc(F)c1: exchange of groups with methane | 4.4
- C=CCNS(=O)(=O)c1cccc(F)c1 + ClCl → C=CCNS(=O)(=O)c1ccc(Cl)c(F)c1 + Cl: chlorination of the aromatic ring | -26.2
- C=CCNS(=O)(=O)c1cccc(F)c1 + O[N+](=O)[O-] → C=CCNS(=O)(=O)c1cccc(F)c1[N+](=O)[O-] + O: nitration of the aromatic ring with nitric acid | -20.0
- C=CCNS(=O)(=O)c1cccc(F)c1 + Cl → O=S(=O)(NCCCCl)c1cccc(F)c1: addition of hydrogen chloride to the C=C bond | -15.5
- C=CCNS(=O)(=O)c1cccc(F)c1 + BrBr → O=S(=O)(NCC(Br)CBr)c1cccc(F)c1: addition of bromine to the C=C bond | -29.6
- C=CCNS(=O)(=O)c1cccc(F)c1 + ClCl → C=CCNS(=O)(=O)c1cc(F)ccc1Cl + Cl: chlorination of the aromatic ring | -26.1